Bond strengths of CS(=O)(=O)c1ccc2ccccc2c1, computed (gas phase, 298.15 K, ±0.6 kcal/mol):

bond: radicals formed, bond dissociation enthalpy (kcal/mol)
- C-S: [CH3] + O=[S](=O)c1ccc2ccccc2c1, 71.7
- C-S: C[S](=O)=O + [c]1ccc2ccccc2c1, 83.4
- C-H: [CH2]S(=O)(=O)c1ccc2ccccc2c1 + [H], 104.2
- C-H: CS(=O)(=O)c1ccc2c[c]ccc2c1 + [H], 112.9
- C-H: CS(=O)(=O)c1ccc2cc[c]cc2c1 + [H], 113.0
- C-H: CS(=O)(=O)c1ccc2[c]cccc2c1 + [H], 113.3
- C-H: CS(=O)(=O)c1c[c]c2ccccc2c1 + [H], 113.4
- C-H: CS(=O)(=O)c1ccc2ccc[c]c2c1 + [H], 113.5
- C-H: CS(=O)(=O)c1[c]cc2ccccc2c1 + [H], 114.3
- C-H: CS(=O)(=O)c1[c]c2ccccc2cc1 + [H], 114.9